Calculated reaction enthalpies from bond strengths (gas phase, 298.15 K, bond dissociation enthalpies in kJ/mol, ±1.8 kJ/mol)

CC(Cl)[N+](=O)[O-] + water (O) → CC(O)Cl + O=[NH+][O-]: ΔH 26.3 kJ/mol
  broken: C-N in CC(Cl)[N+](=O)[O-] 227.4, O-H in water (O) 496.4
  formed: C-O in CC(O)Cl 403.0, N-H in O=[NH+][O-] 294.5